# Calculated conformers (isolated molecules, atoms numbered as in the SMILES, hydrogens last, ±0.4 kJ/mol)

## O=C(Nc1ccc2c(c1)CCS2)[C@@H]1CCO[C@H]2OCCC[C@H]21

| conformer | shape | energy above the lowest (kJ/mol) |
| --- | --- | --- |
| 1 | O1-C2-N3-C4 2°; C2-N3-C4-C5 180°; O1-C2-C13-C14 13°; C2 on C13 axial; O18 on C17 equatorial; C21 on C22 axial; O16 on C17 axial; C13 on C22 equatorial | 0.0 |
| 2 | O1-C2-N3-C4 0°; C2-N3-C4-C5 -178°; O1-C2-C13-C14 50°; C2 on C13 axial; O18 on C17 equatorial; C21 on C22 axial; O16 on C17 axial; C13 on C22 equatorial | 0.9 |
| 3 | O1-C2-N3-C4 -3°; C2-N3-C4-C5 -178°; O1-C2-C13-C14 105°; C2 on C13 axial; O18 on C17 equatorial; C21 on C22 axial; O16 on C17 axial; C13 on C22 equatorial | 1.0 |
| 4 | O1-C2-N3-C4 -3°; C2-N3-C4-C5 12°; O1-C2-C13-C14 108°; C2 on C13 axial; O18 on C17 equatorial; C21 on C22 axial; O16 on C17 axial; C13 on C22 equatorial | 3.6 |
| 5 | O1-C2-N3-C4 179°; C2-N3-C4-C5 56°; O1-C2-C13-C14 73°; C2 on C13 axial; O18 on C17 equatorial; C21 on C22 axial; O16 on C17 axial; C13 on C22 equatorial | 12.6 |

## CO[P@@](=O)(O)OCc1cccs1

| conformer | shape | energy above the lowest (kJ/mol) |
| --- | --- | --- |
| 1 | C1-O2-P3-O4 53°; O2-P3-O5-H16 -164°; O2-P3-O6-C7 163°; P3-O6-C7-C8 64°; O6-C7-C8-C9 -96° | 0.0 |
| 2 | C1-O2-P3-O4 56°; O2-P3-O5-H16 42°; O2-P3-O6-C7 126°; P3-O6-C7-C8 -82°; O6-C7-C8-C9 95° | 2.0 |
| 3 | C1-O2-P3-O4 -180°; O2-P3-O5-H16 -175°; O2-P3-O6-C7 161°; P3-O6-C7-C8 65°; O6-C7-C8-C9 -96° | 2.0 |
| 4 | C1-O2-P3-O4 172°; O2-P3-O5-H16 -171°; O2-P3-O6-C7 92°; P3-O6-C7-C8 -76°; O6-C7-C8-C9 93° | 2.4 |
| 5 | C1-O2-P3-O4 -46°; O2-P3-O5-H16 -150°; O2-P3-O6-C7 79°; P3-O6-C7-C8 160°; O6-C7-C8-C9 109° | 6.4 |

## C(=N/[C@@H]1CCCc2cnccc21)/C1CCSCC1

| conformer | shape | energy above the lowest (kJ/mol) |
| --- | --- | --- |
| 1 | C1-N2-C3-C4 73°; N2-C1-C13-C14 119°; C1 on C13 equatorial | 0.0 |
| 2 | C1-N2-C3-C4 100°; N2-C1-C13-C14 111°; C1 on C13 equatorial | 6.7 |
| 3 | C1-N2-C3-C4 -158°; N2-C1-C13-C14 130°; C1 on C13 equatorial | 7.3 |
| 4 | C1-N2-C3-C4 116°; N2-C1-C13-C14 -108°; C1 on C13 equatorial | 10.0 |
| 5 | C1-N2-C3-C4 -109°; N2-C1-C13-C14 146°; C1 on C13 equatorial | 10.1 |